# Conformers, computed (gas phase, atoms numbered as in the SMILES, hydrogens last, machine-learned potential, ±0.004 eV)

## O[C@H](c1ccco1)[C@@H]1CN1

conformer: shape | ΔE (eV)
1: H11-O1-C2-C3 158°; O1-C2-C3-C4 -7°; O1-C2-C8-C9 39°; hydrogen bond O1-H···N10 2.08 Å | 0.000
2: H11-O1-C2-C3 -54°; O1-C2-C3-C4 -107°; O1-C2-C8-C9 37°; hydrogen bond N10-H···O1 2.26 Å | 0.084
3: H11-O1-C2-C3 37°; O1-C2-C3-C4 124°; O1-C2-C8-C9 35° | 0.104

## C=C/C(=C/C(=O)O)C1CC1

1: C1-C2-C3-C4 173°; C3-C4-C5-O6 17°; C4-C5-O7-H15 -178°; C2-C3-C8-C9 -129° | 0.000
2: C1-C2-C3-C4 175°; C3-C4-C5-O6 -153°; C4-C5-O7-H15 178°; C2-C3-C8-C9 -61° | 0.048
3: C1-C2-C3-C4 -40°; C3-C4-C5-O6 -180°; C4-C5-O7-H15 -180°; C2-C3-C8-C9 -29° | 0.049
4: C1-C2-C3-C4 34°; C3-C4-C5-O6 13°; C4-C5-O7-H15 -178°; C2-C3-C8-C9 -55° | 0.101
5: C1-C2-C3-C4 -41°; C3-C4-C5-O6 3°; C4-C5-O7-H15 -180°; C2-C3-C8-C9 -143° | 0.142

## C=C/C(=C\C(=O)O)C1CC1

1: C1-C2-C3-C4 175°; C3-C4-C5-O6 -5°; C4-C5-O7-H15 180°; C2-C3-C8-C9 85° | 0.000
2: C1-C2-C3-C4 -174°; C3-C4-C5-O6 -178°; C4-C5-O7-H15 180°; C2-C3-C8-C9 -84° | 0.074
3: C1-C2-C3-C4 -47°; C3-C4-C5-O6 6°; C4-C5-O7-H15 180°; C2-C3-C8-C9 160° | 0.224
4: C1-C2-C3-C4 -169°; C3-C4-C5-O6 -138°; C4-C5-O7-H15 4°; C2-C3-C8-C9 -159° | 0.274

## NC[C@H]1CCC=C[C@H]1[C@H]1CO1

1: H12-N1-C2-C3 179°; N1-C2-C3-C4 176°; C7-C8-C9-C10 -138° | 0.000
2: H12-N1-C2-C3 -62°; N1-C2-C3-C4 66°; C7-C8-C9-C10 -137° | 0.040
3: H12-N1-C2-C3 74°; N1-C2-C3-C4 172°; C7-C8-C9-C10 -132° | 0.045
4: H12-N1-C2-C3 178°; N1-C2-C3-C4 160°; C7-C8-C9-C10 -142° | 0.068
5: H12-N1-C2-C3 -57°; N1-C2-C3-C4 -49°; C7-C8-C9-C10 -138° | 0.081

## NC[C@H]1CCC=C[C@H]1[C@@H]1CO1

1: H12-N1-C2-C3 81°; N1-C2-C3-C4 178°; C7-C8-C9-C10 -83°; hydrogen bond N1-H···O11 2.22 Å | 0.000
2: H12-N1-C2-C3 -52°; N1-C2-C3-C4 178°; C7-C8-C9-C10 -82°; hydrogen bond N1-H···O11 2.27 Å | 0.026
3: H12-N1-C2-C3 155°; N1-C2-C3-C4 -52°; C7-C8-C9-C10 -84°; hydrogen bond N1-H···O11 2.11 Å | 0.063
4: H12-N1-C2-C3 -173°; N1-C2-C3-C4 65°; C7-C8-C9-C10 -84° | 0.070
5: H12-N1-C2-C3 -68°; N1-C2-C3-C4 -52°; C7-C8-C9-C10 -85°; hydrogen bond N1-H···O11 2.15 Å | 0.100

## NC[C@H]1CCC=C[C@@H]1[C@H]1CO1

1: H12-N1-C2-C3 -86°; N1-C2-C3-C4 -70°; C7-C8-C9-C10 85° | 0.000
2: H12-N1-C2-C3 -78°; N1-C2-C3-C4 63°; C7-C8-C9-C10 83° | 0.044
3: H12-N1-C2-C3 63°; N1-C2-C3-C4 167°; C7-C8-C9-C10 79°; hydrogen bond N1-H···O11 2.05 Å | 0.059
4: H12-N1-C2-C3 67°; N1-C2-C3-C4 56°; C7-C8-C9-C10 -29° | 0.076
5: H12-N1-C2-C3 169°; N1-C2-C3-C4 57°; C7-C8-C9-C10 90° | 0.079